Computed bond strengths (gas phase, 298.15 K, some bonds left out, ±2 kJ/mol):

**CS(=O)(=O)CC(=O)C(=O)COC(F)(F)F**

{"bond": "C-S", "radicals_formed": "methyl radical ([CH3]) + O=C(COC(F)(F)F)C(=O)C[S](=O)=O", "bond_dissociation_enthalpy_kj_per_mol": 309}
{"bond": "C-S", "radicals_formed": "C[S](=O)=O + [CH2]C(=O)C(=O)COC(F)(F)F", "bond_dissociation_enthalpy_kj_per_mol": 258}
{"bond": "C-C", "radicals_formed": "[CH2]S(C)(=O)=O + O=[C]C(=O)COC(F)(F)F", "bond_dissociation_enthalpy_kj_per_mol": 350}
{"bond": "C-C", "radicals_formed": "CS(=O)(=O)C[C]=O + O=[C]COC(F)(F)F", "bond_dissociation_enthalpy_kj_per_mol": 315}
{"bond": "C-C", "radicals_formed": "CS(=O)(=O)CC(=O)[C]=O + [CH2]OC(F)(F)F", "bond_dissociation_enthalpy_kj_per_mol": 333}
{"bond": "C-O", "radicals_formed": "[CH2]C(=O)C(=O)CS(C)(=O)=O + [O]C(F)(F)F", "bond_dissociation_enthalpy_kj_per_mol": 362}
{"bond": "C-O", "radicals_formed": "CS(=O)(=O)CC(=O)C(=O)C[O] + F[C](F)F", "bond_dissociation_enthalpy_kj_per_mol": 433}
{"bond": "C-F", "radicals_formed": "CS(=O)(=O)CC(=O)C(=O)CO[C](F)F + fluorine atom ([F])", "bond_dissociation_enthalpy_kj_per_mol": 534}
{"bond": "C-H", "radicals_formed": "[CH2]S(=O)(=O)CC(=O)C(=O)COC(F)(F)F + hydrogen atom ([H])", "bond_dissociation_enthalpy_kj_per_mol": 439}
{"bond": "C-H", "radicals_formed": "CS(=O)(=O)[CH]C(=O)C(=O)COC(F)(F)F + hydrogen atom ([H])", "bond_dissociation_enthalpy_kj_per_mol": 415}
{"bond": "C-H", "radicals_formed": "CS(=O)(=O)CC(=O)C(=O)[CH]OC(F)(F)F + hydrogen atom ([H])", "bond_dissociation_enthalpy_kj_per_mol": 369}

**CCC1CC(C)CCC1=O**

{"bond": "C-C", "radicals_formed": "methyl radical ([CH3]) + [CH2]C1CC(C)CCC1=O", "bond_dissociation_enthalpy_kj_per_mol": 375}
{"bond": "C-C", "radicals_formed": "ethyl radical ([CH2]C) + CC1C[CH]C(=O)CC1", "bond_dissociation_enthalpy_kj_per_mol": 336}
{"bond": "C-C", "radicals_formed": "CCC1C[CH]CCC1=O + methyl radical ([CH3])", "bond_dissociation_enthalpy_kj_per_mol": 374}
{"bond": "C-H", "radicals_formed": "[CH2]CC1CC(C)CCC1=O + hydrogen atom ([H])", "bond_dissociation_enthalpy_kj_per_mol": 425}
{"bond": "C-H", "radicals_formed": "C[CH]C1CC(C)CCC1=O + hydrogen atom ([H])", "bond_dissociation_enthalpy_kj_per_mol": 414}
{"bond": "C-H", "radicals_formed": "CC[C]1CC(C)CCC1=O + hydrogen atom ([H])", "bond_dissociation_enthalpy_kj_per_mol": 368}
{"bond": "C-H", "radicals_formed": "CCC1[CH]C(C)CCC1=O + hydrogen atom ([H])", "bond_dissociation_enthalpy_kj_per_mol": 414}
{"bond": "C-H", "radicals_formed": "CCC1C[C](C)CCC1=O + hydrogen atom ([H])", "bond_dissociation_enthalpy_kj_per_mol": 408}
{"bond": "C-H", "radicals_formed": "[CH2]C1CCC(=O)C(CC)C1 + hydrogen atom ([H])", "bond_dissociation_enthalpy_kj_per_mol": 427}
{"bond": "C-H", "radicals_formed": "CCC1CC(C)[CH]CC1=O + hydrogen atom ([H])", "bond_dissociation_enthalpy_kj_per_mol": 414}
{"bond": "C-H", "radicals_formed": "CCC1CC(C)C[CH]C1=O + hydrogen atom ([H])", "bond_dissociation_enthalpy_kj_per_mol": 388}

**COc1ccc(C(=C=O)CN)cc1**

{"bond": "C-O", "radicals_formed": "methyl radical ([CH3]) + NCC(=C=O)c1ccc([O])cc1", "bond_dissociation_enthalpy_kj_per_mol": 253}
{"bond": "C-O", "radicals_formed": "methoxy radical (C[O]) + NCC(=C=O)c1cc[c]cc1", "bond_dissociation_enthalpy_kj_per_mol": 426}
{"bond": "C-C", "radicals_formed": "COc1cc[c]cc1 + NC[C]=C=O", "bond_dissociation_enthalpy_kj_per_mol": 445}
{"bond": "C-C", "radicals_formed": "COc1ccc([C]=C=O)cc1 + [CH2]N", "bond_dissociation_enthalpy_kj_per_mol": 314}
{"bond": "C-N", "radicals_formed": "[CH2]C(=C=O)c1ccc(OC)cc1 + amino radical ([NH2])", "bond_dissociation_enthalpy_kj_per_mol": 317}
{"bond": "C-H", "radicals_formed": "[CH2]Oc1ccc(C(=C=O)CN)cc1 + hydrogen atom ([H])", "bond_dissociation_enthalpy_kj_per_mol": 409}
{"bond": "C-H", "radicals_formed": "COc1[c]cc(C(=C=O)CN)cc1 + hydrogen atom ([H])", "bond_dissociation_enthalpy_kj_per_mol": 471}
{"bond": "C-H", "radicals_formed": "COc1c[c]c(C(=C=O)CN)cc1 + hydrogen atom ([H])", "bond_dissociation_enthalpy_kj_per_mol": 468}
{"bond": "C-H", "radicals_formed": "COc1ccc(C(=C=O)[CH]N)cc1 + hydrogen atom ([H])", "bond_dissociation_enthalpy_kj_per_mol": 361}
{"bond": "N-H", "radicals_formed": "COc1ccc(C(=C=O)C[NH])cc1 + hydrogen atom ([H])", "bond_dissociation_enthalpy_kj_per_mol": 422}

**CC(=O)NCc1ccncc1**

{"bond": "C-C", "radicals_formed": "methyl radical ([CH3]) + O=[C]NCc1ccncc1", "bond_dissociation_enthalpy_kj_per_mol": 372}
{"bond": "C-N", "radicals_formed": "acetyl radical (C[C]=O) + [NH]Cc1ccncc1", "bond_dissociation_enthalpy_kj_per_mol": 403}
{"bond": "C-N", "radicals_formed": "CC([NH])=O + [CH2]c1ccncc1", "bond_dissociation_enthalpy_kj_per_mol": 350}
{"bond": "C-C", "radicals_formed": "[CH2]NC(C)=O + [c]1ccncc1", "bond_dissociation_enthalpy_kj_per_mol": 400}
{"bond": "C-H", "radicals_formed": "[CH2]C(=O)NCc1ccncc1 + hydrogen atom ([H])", "bond_dissociation_enthalpy_kj_per_mol": 412}
{"bond": "N-H", "radicals_formed": "CC(=O)[N]Cc1ccncc1 + hydrogen atom ([H])", "bond_dissociation_enthalpy_kj_per_mol": 452}
{"bond": "C-H", "radicals_formed": "CC(=O)N[CH]c1ccncc1 + hydrogen atom ([H])", "bond_dissociation_enthalpy_kj_per_mol": 344}
{"bond": "C-H", "radicals_formed": "CC(=O)NCc1[c]cncc1 + hydrogen atom ([H])", "bond_dissociation_enthalpy_kj_per_mol": 472}
{"bond": "C-H", "radicals_formed": "CC(=O)NCc1c[c]ncc1 + hydrogen atom ([H])", "bond_dissociation_enthalpy_kj_per_mol": 448}

**CCC(O)C(=O)OCC(=O)O**

{"bond": "C-C", "radicals_formed": "methyl radical ([CH3]) + [CH2]C(O)C(=O)OCC(=O)O", "bond_dissociation_enthalpy_kj_per_mol": 383}
{"bond": "C-C", "radicals_formed": "ethyl radical ([CH2]C) + O=C(O)COC(=O)[CH]O", "bond_dissociation_enthalpy_kj_per_mol": 317}
{"bond": "C-O", "radicals_formed": "CC[CH]C(=O)OCC(=O)O + hydroxyl radical ([OH])", "bond_dissociation_enthalpy_kj_per_mol": 377}
{"bond": "C-C", "radicals_formed": "CC[CH]O + O=[C]OCC(=O)O", "bond_dissociation_enthalpy_kj_per_mol": 388}
{"bond": "C-O", "radicals_formed": "CCC(O)[C]=O + [O]CC(=O)O", "bond_dissociation_enthalpy_kj_per_mol": 428}
{"bond": "C-O", "radicals_formed": "CCC(O)C([O])=O + [CH2]C(=O)O", "bond_dissociation_enthalpy_kj_per_mol": 356}
{"bond": "C-C", "radicals_formed": "[CH2]OC(=O)C(O)CC + O=[C]O", "bond_dissociation_enthalpy_kj_per_mol": 377}
{"bond": "C-O", "radicals_formed": "CCC(O)C(=O)OC[C]=O + hydroxyl radical ([OH])", "bond_dissociation_enthalpy_kj_per_mol": 457}
{"bond": "C-H", "radicals_formed": "[CH2]CC(O)C(=O)OCC(=O)O + hydrogen atom ([H])", "bond_dissociation_enthalpy_kj_per_mol": 425}
{"bond": "C-H", "radicals_formed": "C[CH]C(O)C(=O)OCC(=O)O + hydrogen atom ([H])", "bond_dissociation_enthalpy_kj_per_mol": 417}
{"bond": "C-H", "radicals_formed": "CC[C](O)C(=O)OCC(=O)O + hydrogen atom ([H])", "bond_dissociation_enthalpy_kj_per_mol": 347}
{"bond": "O-H", "radicals_formed": "CCC([O])C(=O)OCC(=O)O + hydrogen atom ([H])", "bond_dissociation_enthalpy_kj_per_mol": 459}
{"bond": "C-H", "radicals_formed": "CCC(O)C(=O)O[CH]C(=O)O + hydrogen atom ([H])", "bond_dissociation_enthalpy_kj_per_mol": 404}
{"bond": "O-H", "radicals_formed": "CCC(O)C(=O)OCC([O])=O + hydrogen atom ([H])", "bond_dissociation_enthalpy_kj_per_mol": 467}

**Oc1cccc(S)c1**

{"bond": "C-O", "radicals_formed": "hydroxyl radical ([OH]) + Sc1c[c]ccc1", "bond_dissociation_enthalpy_kj_per_mol": 466}
{"bond": "C-S", "radicals_formed": "Oc1c[c]ccc1 + sulfanyl radical ([SH])", "bond_dissociation_enthalpy_kj_per_mol": 367}
{"bond": "O-H", "radicals_formed": "[O]c1cccc(S)c1 + hydrogen atom ([H])", "bond_dissociation_enthalpy_kj_per_mol": 368}
{"bond": "C-H", "radicals_formed": "Oc1[c]ccc(S)c1 + hydrogen atom ([H])", "bond_dissociation_enthalpy_kj_per_mol": 477}
{"bond": "C-H", "radicals_formed": "Oc1c[c]cc(S)c1 + hydrogen atom ([H])", "bond_dissociation_enthalpy_kj_per_mol": 471}
{"bond": "C-H", "radicals_formed": "Oc1cc[c]c(S)c1 + hydrogen atom ([H])", "bond_dissociation_enthalpy_kj_per_mol": 477}
{"bond": "S-H", "radicals_formed": "Oc1cccc([S])c1 + hydrogen atom ([H])", "bond_dissociation_enthalpy_kj_per_mol": 336}
{"bond": "C-H", "radicals_formed": "Oc1[c]c(S)ccc1 + hydrogen atom ([H])", "bond_dissociation_enthalpy_kj_per_mol": 476}

**CCC(C)Cl**

{"bond": "C-C", "radicals_formed": "methyl radical ([CH3]) + [CH2]C(C)Cl", "bond_dissociation_enthalpy_kj_per_mol": 376}
{"bond": "C-C", "radicals_formed": "ethyl radical ([CH2]C) + C[CH]Cl", "bond_dissociation_enthalpy_kj_per_mol": 367}
{"bond": "C-C", "radicals_formed": "CC[CH]Cl + methyl radical ([CH3])", "bond_dissociation_enthalpy_kj_per_mol": 372}
{"bond": "C-Cl", "radicals_formed": "C[CH]CC + chlorine atom ([Cl])", "bond_dissociation_enthalpy_kj_per_mol": 359}
{"bond": "C-H", "radicals_formed": "[CH2]CC(C)Cl + hydrogen atom ([H])", "bond_dissociation_enthalpy_kj_per_mol": 426}
{"bond": "C-H", "radicals_formed": "C[CH]C(C)Cl + hydrogen atom ([H])", "bond_dissociation_enthalpy_kj_per_mol": 409}
{"bond": "C-H", "radicals_formed": "CC[C](C)Cl + hydrogen atom ([H])", "bond_dissociation_enthalpy_kj_per_mol": 404}
{"bond": "C-H", "radicals_formed": "[CH2]C(Cl)CC + hydrogen atom ([H])", "bond_dissociation_enthalpy_kj_per_mol": 425}

**CCOC(=O)C(O)OC**

{"bond": "C-C", "radicals_formed": "methyl radical ([CH3]) + [CH2]OC(=O)C(O)OC", "bond_dissociation_enthalpy_kj_per_mol": 381}
{"bond": "C-O", "radicals_formed": "CC[O] + COC(O)[C]=O", "bond_dissociation_enthalpy_kj_per_mol": 429}
{"bond": "C-C", "radicals_formed": "CCO[C]=O + CO[CH]O", "bond_dissociation_enthalpy_kj_per_mol": 372}
{"bond": "C-O", "radicals_formed": "CCOC(=O)[CH]OC + hydroxyl radical ([OH])", "bond_dissociation_enthalpy_kj_per_mol": 381}
{"bond": "C-O", "radicals_formed": "CCOC(=O)[CH]O + methoxy radical (C[O])", "bond_dissociation_enthalpy_kj_per_mol": 318}
{"bond": "C-O", "radicals_formed": "CCOC(=O)C([O])O + methyl radical ([CH3])", "bond_dissociation_enthalpy_kj_per_mol": 355}
{"bond": "C-H", "radicals_formed": "[CH2]COC(=O)C(O)OC + hydrogen atom ([H])", "bond_dissociation_enthalpy_kj_per_mol": 431}
{"bond": "C-H", "radicals_formed": "C[CH]OC(=O)C(O)OC + hydrogen atom ([H])", "bond_dissociation_enthalpy_kj_per_mol": 411}
{"bond": "C-H", "radicals_formed": "CCOC(=O)[C](O)OC + hydrogen atom ([H])", "bond_dissociation_enthalpy_kj_per_mol": 358}
{"bond": "O-H", "radicals_formed": "CCOC(=O)C([O])OC + hydrogen atom ([H])", "bond_dissociation_enthalpy_kj_per_mol": 455}
{"bond": "C-H", "radicals_formed": "[CH2]OC(O)C(=O)OCC + hydrogen atom ([H])", "bond_dissociation_enthalpy_kj_per_mol": 409}